## Electron affinities of radicals (calculated, isolated molecules, 298.15 K, ±0.6 kcal/mol)

radical                       anion                          electron affinity (kcal/mol)
[CH2]C(=O)NC1CCCCC2CCOC21     [CH2-]C(=O)NC1CCCCC2CCOC21     34.1
O=C1[CH]C(Cc2ccccc2)CCN1CO    O=C1[CH-]C(Cc2ccccc2)CCN1CO    43.0
[CH2]C(=O)NC1(SCc2ncns2)CCO1  [CH2-]C(=O)NC1(SCc2ncns2)CCO1  46.9
O=C(O)[CH]CC(O)CF             O=C(O)[CH-]CC(O)CF             53.4
[O]CN1CCC(Cc2ccccc2)CC1=O     O=C1CC(Cc2ccccc2)CCN1C[O-]     56.9
CC(=O)[N]C1CCCCC2CCOC21       CC(=O)[N-]C1CCCCC2CCOC21       63.0
CC(=O)[N]C1(SCc2ncns2)CCO1    CC(=O)[N-]C1(SCc2ncns2)CCO1    79.4
[O]C(=O)CCC(O)CF              O=C([O-])CCC(O)CF              92.6